Calculated proton affinities (gas phase, 298.15 K, from a machine-learned potential, ±0.5 kcal/mol)

**Cc1ncoc1N(C)C**

ion formed: atom | proton affinity (kcal/mol)
Cc1[nH+]coc1N(C)C: N | 222.9

**Cc1nnc(C#N)s1**

Cc1[nH+]nc(C#N)s1: N | 202.4
Cc1n[nH+]c(C#N)s1: N | 200.4
Cc1nnc(C#[NH+])s1: N | 182.8

**Cc1nnc(C)[nH]1**

Cc1n[nH+]c(C)[nH]1: N | 228.9

**Cc1nnc(F)s1**

Cc1[nH+]nc(F)s1: N | 208.5
Cc1n[nH+]c(F)s1: N | 205.3

**Cc1nnc(OC#N)o1**

Cc1[nH+]nc(OC#N)o1: N | 197.8
Cc1n[nH+]c(OC#N)o1: N | 195.4
Cc1nnc(OC#[NH+])o1: N | 181.2
Cc1nnc([OH+]C#N)o1: O | 123.4

**Cc1nnc[nH]1**

Cc1[nH]cn[nH+]1: N | 224.0
Cc1n[nH+]c[nH]1: N | 223.1

**Cc1nnccc1CN**

Cc1n[nH+]ccc1CN: N | 230.1
Cc1[nH+]nccc1CN: N | 229.7
Cc1nnccc1C[NH3+]: N | 210.2

**Cc1nncn1CCO**

Cc1[nH+]ncn1CCO: N | 233.4
Cc1n[nH+]cn1CCO: N | 232.6
Cc1nncn1CC[OH2+]: O | 176.4